Geometry and vibrations (calculated, gas phase, Å, at the energy minimum)

C[C@]1(NO)O[C@@H](Oc2cscn2)CCS1, C8H12N2O3S2

Harmonic vibrations (cm^-1): 12, 49, 70, 110, 156, 182, 211, 228, 241, 254, 269, 305, 340, 380, 393, 426, 446, 483, 495, 503, 564, 616, 666, 668, 701, 710, 727, 766, 815, 824, 844, 875, 889, 899, 918, 964, 988, 1014, 1021, 1043, 1060, 1131, 1163, 1184, 1188, 1201, 1237, 1260, 1278, 1323, 1355, 1364, 1374, 1407, 1408, 1418, 1445, 1484, 1485, 1489, 1496, 1507, 1577, 3056, 3061, 3072, 3110, 3121, 3140, 3141, 3163, 3238, 3274, 3522, 3769
Zero-point energy: 547.7 kJ/mol
Entropy at 298.15 K (vibrations below 60 cm^-1 counted as 60): 497.1 J/(mol K)
Rotational constants (GHz): 1.146, 0.264, 0.232

27
C8H12N2O3S2
H 1.681 0.590 -0.254
H -1.435 -2.783 -1.833
H 1.660 2.053 -2.315
C -0.132 -1.098 -1.762
H 0.926 2.165 0.052
H -0.554 3.358 3.812
S 0.787 -0.046 -2.950
S -0.128 1.142 4.758
H -1.784 -1.529 -3.048
C 0.785 1.495 -1.990
C -0.450 0.555 -0.042
N 0.883 -1.709 -0.911
O -0.240 -0.183 1.180
H -0.104 2.069 -2.251
H 0.104 -2.212 0.715
C -0.415 2.320 3.556
H 0.138 -1.097 3.771
C -0.042 -0.061 3.549
C -0.241 0.523 2.328
O 0.274 -2.713 -0.091
C 0.835 1.227 -0.496
H 1.527 -2.221 -1.503
C -1.000 -2.071 -2.529
H -1.228 1.291 0.147
H -0.394 -2.605 -3.260
O -1.004 -0.333 -0.962
N -0.448 1.872 2.329

CCO[C@@H]1C[C@H]2C[C@H](OCC)[C@]21C(=O)Nc1ccccc1, C17H23NO3

Harmonic vibrations (cm^-1): 22, 29, 47, 50, 59, 76, 94, 103, 108, 127, 141, 171, 213, 220, 253, 261, 269, 308, 328, 350, 354, 373, 395, 414, 454, 478, 508, 520, 535, 580, 625, 666, 686, 705, 741, 767, 797, 803, 818, 823, 839, 846, 860, 881, 899, 908, 919, 932, 948, 982, 988, 1003, 1015, 1038, 1041, 1049, 1064, 1084, 1100, 1103, 1110, 1120, 1148, 1156, 1172, 1178, 1185, 1191, 1198, 1203, 1218, 1225, 1249, 1267, 1281, 1283, 1288, 1308, 1320, 1331, 1334, 1355, 1360, 1377, 1398, 1409, 1417, 1432, 1442, 1465, 1478, 1480, 1494, 1496, 1498, 1508, 1516, 1534, 1535, 1590, 1650, 1653, 1739, 2973, 2986, 2993, 2998, 3038, 3039, 3049, 3061, 3063, 3099, 3117, 3121, 3129, 3131, 3131, 3136, 3136, 3164, 3184, 3193, 3208, 3251, 3548
Zero-point energy: 987.6 kJ/mol
Entropy at 298.15 K (vibrations below 60 cm^-1 counted as 60): 621.3 J/(mol K)
Rotational constants (GHz): 0.388, 0.238, 0.178

44
C17H23NO3
H -5.048 -2.359 0.668
C -0.192 -0.875 0.816
H 0.834 -0.871 -2.053
C 1.757 0.919 0.217
H -5.107 1.513 -1.155
C -3.191 0.780 -0.554
O 0.779 1.936 0.292
H -2.598 -2.206 0.936
N -1.082 -0.107 0.122
H 1.495 -3.861 -1.923
C 1.283 3.202 -0.105
H 2.112 3.490 0.548
C -3.149 -1.404 0.475
H 2.272 -2.483 2.185
H 0.577 -2.051 -3.335
H -6.320 -0.506 -0.369
C 1.702 -2.821 -1.681
C 2.792 -1.672 1.680
C -4.567 0.694 -0.699
H 3.869 -1.765 1.816
H 2.984 -1.139 -0.446
H 2.192 0.913 -0.791
O -0.485 -1.853 1.480
C -5.247 -0.437 -0.260
H 3.812 0.812 1.110
H 2.679 -2.561 -2.106
H 0.516 5.194 -0.301
C -2.472 -0.265 0.035
H -0.714 0.779 -0.193
C 2.112 -0.337 2.004
O 1.785 -2.781 -0.265
C 0.159 4.205 -0.019
H -0.347 -2.165 -1.829
H -0.653 3.928 -0.690
H 2.664 1.821 2.013
C -4.531 -1.475 0.322
H -2.661 1.660 -0.897
H -0.232 4.252 0.995
C 0.625 -1.922 -2.254
C 1.244 -0.446 0.709
H 1.655 -0.219 2.981
C 2.767 0.931 1.396
H 1.672 3.131 -1.126
C 2.257 -1.580 0.249

COCCC(=S)OCS(C)(=O)=O, C6H12O4S2

Harmonic vibrations (cm^-1): 45, 55, 68, 92, 98, 129, 200, 203, 237, 240, 255, 303, 316, 342, 353, 396, 456, 482, 516, 566, 611, 700, 729, 793, 848, 942, 975, 987, 1004, 1016, 1046, 1119, 1159, 1172, 1190, 1200, 1230, 1234, 1262, 1278, 1298, 1343, 1362, 1383, 1392, 1423, 1447, 1458, 1469, 1472, 1484, 1503, 1512, 1529, 3004, 3008, 3051, 3054, 3058, 3076, 3082, 3139, 3146, 3157, 3161, 3175
Zero-point energy: 496.6 kJ/mol
Entropy at 298.15 K (vibrations below 60 cm^-1 counted as 60): 491.8 J/(mol K)
Rotational constants (GHz): 0.896, 0.611, 0.451

24
C6H12O4S2
C -1.115 1.484 -0.988
H 3.157 0.206 0.269
H -0.483 -1.393 0.613
H -1.029 0.424 -2.869
O 0.973 0.424 2.155
C -2.318 0.856 0.911
H -2.776 -0.011 1.378
S 1.548 -0.776 1.624
O -1.718 0.415 -0.293
H 0.652 -2.781 0.780
C 0.239 -1.895 1.253
O 1.400 0.421 -0.727
H 2.537 -1.307 -0.487
C 2.276 -0.384 0.029
C 0.646 -0.124 -1.699
O 2.578 -1.471 2.338
H 0.183 1.701 -2.676
H -0.436 2.025 -0.324
H -1.568 1.278 1.584
H -0.202 -2.141 2.217
S 0.778 -1.634 -2.282
H -1.878 2.182 -1.351
C -0.353 0.899 -2.164
H -3.091 1.602 0.709